Electron affinities of radicals, calculated (isolated molecules, 298.15 K, ±0.5 kcal/mol)

| radical | anion | electron affinity (kcal/mol) |
| --- | --- | --- |
| [O]c1ccc(F)nn1 | [O-]c1ccc(F)nn1 | 74.3 |
| O=C[CH]C(=O)OCS | O=C[CH-]C(=O)OCS | 70.8 |
| O=CCC(=O)OC[S] | O=CCC(=O)OC[S-] | 64.6 |